## Enthalpies of homolysis (computed, gas phase, 298.15 K, some bonds left out, ±2 kJ/mol)

### CCc1ccc2nc(C(C)(C)C)[nH]c2c1

bond	radicals formed	enthalpy of homolysis (kJ/mol)
C-C	CCc1ccc2nc([C](C)C)[nH]c2c1 + methyl radical, [CH3]	315
C-C	methyl radical, [CH3] + [CH2]c1ccc2nc(C(C)(C)C)[nH]c2c1	322
C-H	C[CH]c1ccc2nc(C(C)(C)C)[nH]c2c1 + hydrogen atom, [H]	363
N-H	CCc1ccc2c(c1)[N]C(C(C)(C)C)=N2 + hydrogen atom, [H]	403
C-H	[CH2]C(C)(C)c1nc2ccc(CC)cc2[nH]1 + hydrogen atom, [H]	426
C-C	ethyl radical, [CH2]C + CC(C)(C)c1nc2cc[c]cc2[nH]1	428
C-C	CCc1ccc2n[c][nH]c2c1 + tert-butyl radical, C[C](C)C	444
C-H	CCc1[c]cc2nc(C(C)(C)C)[nH]c2c1 + hydrogen atom, [H]	472
C-H	CCc1[c]c2[nH]c(C(C)(C)C)nc2cc1 + hydrogen atom, [H]	474
C-H	CCc1c[c]c2nc(C(C)(C)C)[nH]c2c1 + hydrogen atom, [H]	478

### CC(CCCl)C(=O)OO

bond	radicals formed	enthalpy of homolysis (kJ/mol)
O-O	CC(CCCl)C([O])=O + hydroxyl radical, [OH]	194
C-C	C[CH]C(=O)OO + [CH2]CCl	344
C-O	CC([C]=O)CCCl + [O]O	347
C-C	methyl radical, [CH3] + O=C([CH]CCCl)OO	353
C-Cl	[CH2]CC(C)C(=O)OO + chlorine atom, [Cl]	356
C-C	[CH2]C(C)C(=O)OO + [CH2]Cl	375
C-H	C[C](CCCl)C(=O)OO + hydrogen atom, [H]	381
O-H	CC(CCCl)C(=O)O[O] + hydrogen atom, [H]	407
C-H	CC(C[CH]Cl)C(=O)OO + hydrogen atom, [H]	408
C-H	CC([CH]CCl)C(=O)OO + hydrogen atom, [H]	420
C-H	[CH2]C(CCCl)C(=O)OO + hydrogen atom, [H]	429

### C#Cc1cc(OC)no1

bond	radicals formed	enthalpy of homolysis (kJ/mol)
C-O	C#Cc1cc([O])no1 + methyl radical, [CH3]	299
C-H	C#Cc1cc(O[CH2])no1 + hydrogen atom, [H]	418
C-O	C#Cc1c[c]no1 + methoxy radical, C[O]	453
C-H	C#Cc1[c]c(OC)no1 + hydrogen atom, [H]	514
C-H	[C]#Cc1cc(OC)no1 + hydrogen atom, [H]	550
C-C	[C]#C + COc1c[c]on1	602

### CS(=O)(=O)CNS(=O)(=O)CCl

bond	radicals formed	enthalpy of homolysis (kJ/mol)
C-S	C[S](=O)=O + [CH2]NS(=O)(=O)CCl	279
C-S	CS(=O)(=O)CN[S](=O)=O + [CH2]Cl	294
C-S	methyl radical, [CH3] + O=[S](=O)CNS(=O)(=O)CCl	307
N-S	CS(=O)(=O)C[NH] + O=[S](=O)CCl	322
C-Cl	[CH2]S(=O)(=O)NCS(C)(=O)=O + chlorine atom, [Cl]	343
C-N	[CH2]S(C)(=O)=O + [NH]S(=O)(=O)CCl	389
C-H	CS(=O)(=O)[CH]NS(=O)(=O)CCl + hydrogen atom, [H]	401
C-H	CS(=O)(=O)CNS(=O)(=O)[CH]Cl + hydrogen atom, [H]	411
C-H	[CH2]S(=O)(=O)CNS(=O)(=O)CCl + hydrogen atom, [H]	438
N-H	CS(=O)(=O)C[N]S(=O)(=O)CCl + hydrogen atom, [H]	440